# Geometry (computed, gas phase, Å, at the energy minimum)

25
C12H11NO
C -1.05 -1.19 -3.57
N -2.02 -0.29 -3.35
H -0.15 2.35 3.58
C 2.05 1.78 1.06
H -0.88 -1.67 1.26
O 0.40 -1.85 -0.35
H -0.86 0.08 2.93
C 0.61 -0.12 1.38
H -0.92 -1.50 -4.60
C -2.17 0.09 -2.08
C 0.36 1.83 2.78
H 1.72 3.45 2.37
C 1.66 0.50 0.70
C -1.41 -0.37 -1.01
H 2.15 -0.02 -0.11
H -1.60 0.02 -0.02
C -0.04 0.55 2.41
C 0.17 -1.52 1.01
C -0.41 -1.30 -1.27
C -0.23 -1.71 -2.59
H 0.76 -2.25 1.57
H 0.54 -2.44 -2.82
C 1.41 2.45 2.10
H 2.86 2.26 0.53
H -2.95 0.82 -1.90
SMILES: c1ccc(COc2ccncc2)cc1

20
C8H9NO2
H 0.93 2.25 -0.38
C -1.99 0.49 0.31
C -2.78 2.57 0.21
H -3.31 3.50 0.19
C -3.17 1.28 0.41
C 0.68 -1.03 0.10
N 1.25 0.27 -0.18
H 3.64 -2.79 -0.51
H -1.92 -0.57 0.41
C -0.96 1.36 0.05
C 0.47 1.29 -0.18
O -1.45 2.64 -0.02
H 0.16 -1.06 1.06
H 2.90 -1.55 -1.56
H -4.17 0.94 0.60
H -0.05 -1.31 -0.67
H 3.55 -1.07 -0.02
O 1.43 -3.20 0.62
C 3.05 -1.88 -0.54
C 1.72 -2.14 0.11
SMILES: CC(=O)C/N=C\c1ccco1

25
C10H11NO3
H -0.84 1.69 2.29
O 0.33 1.79 -4.40
H -1.43 0.42 3.36
H 0.40 2.43 -2.10
C -0.12 0.42 -2.61
H -0.82 -2.07 -0.45
O 1.32 -2.55 1.26
C -0.57 -1.08 -0.81
C -0.33 -0.06 0.11
N -0.01 0.67 -4.05
H 2.82 -1.58 2.18
H -0.88 -1.32 1.72
C 1.77 -1.59 1.85
C -1.30 0.70 2.31
H -2.28 0.77 1.85
H 1.55 0.51 1.97
C 0.96 -0.38 2.23
H 0.22 2.01 0.33
C -0.47 -0.85 -2.17
O -0.27 -0.25 -4.81
C -0.43 -0.33 1.60
C 0.02 1.20 -0.36
H 0.89 -0.38 3.32
H -0.66 -1.63 -2.90
C 0.13 1.45 -1.72
SMILES: C[C@H](CC=O)c1ccc([N+](=O)[O-])cc1

15
C6H6BrNO
C -0.12 -2.06 1.37
C -0.68 -1.39 0.54
C -1.22 0.96 -0.05
C 2.08 0.28 -0.54
N 1.08 0.96 -0.89
H -2.37 -0.79 -0.54
C 0.21 1.41 0.14
H -0.86 -0.68 -1.42
C -1.32 -0.52 -0.44
O 0.58 2.13 1.02
Br 3.34 -0.33 -1.79
H 2.31 -0.03 0.48
H -1.65 1.57 -0.84
H 0.36 -2.67 2.10
H -1.75 1.16 0.87
SMILES: C#CCCC(=O)/N=C/Br

15
C6H6BrNO
Br 2.61 1.63 1.67
H -1.61 0.74 0.76
H 0.14 -1.01 -1.05
N 2.05 0.85 -0.99
O 0.13 2.07 -0.90
C -0.01 -0.25 -0.28
C -1.49 -0.03 -0.01
H 3.99 0.95 -0.34
H 0.50 -0.63 0.61
C -2.15 -1.26 0.42
H -3.13 -3.20 1.08
H -1.98 0.35 -0.90
C 0.67 1.01 -0.72
C 2.94 1.07 -0.13
C -2.66 -2.29 0.77
SMILES: C#CCCC(=O)/N=C\Br

25
C8H14NOP
H -1.44 -2.48 0.47
C 2.14 -2.01 1.58
H -0.58 -3.42 1.69
H 0.06 -3.30 0.03
P 0.48 -1.27 1.34
H -1.25 2.55 0.85
C 0.44 2.86 -0.35
C 0.76 -0.52 -0.33
H 2.87 -1.22 1.73
N -1.15 1.03 -0.53
H -2.73 0.73 -1.83
C -0.45 -2.76 0.83
H 2.44 -2.62 0.72
H -3.05 1.90 -0.53
C -0.49 1.96 0.35
H 1.21 -1.26 -0.99
H 2.13 -2.63 2.47
H -2.02 2.36 -1.91
C 1.20 3.57 -0.95
H 1.43 0.33 -0.23
C -2.31 1.54 -1.24
O -1.06 -0.82 -1.84
H 1.87 4.20 -1.48
C -0.55 -0.12 -0.98
H 0.04 1.42 1.14
SMILES: C#CCN(C)C(=O)CP(C)C